# Deprotonation enthalpies, calculated (isolated molecules, 298.15 K, ±2 kJ/mol)

## CC(=O)OOCC1CCC1

{"ion_formed": "[CH2-]C(=O)OOCC1CCC1", "atom": "C", "deprotonation_enthalpy_kj_per_mol": 1527.6}

## Cc1cccc(NC(=O)CC(=O)O)c1

{"ion_formed": "Cc1cccc(NC(=O)CC(=O)[O-])c1", "atom": "O", "deprotonation_enthalpy_kj_per_mol": 1362.4}
{"ion_formed": "Cc1cccc([N-]C(=O)CC(=O)O)c1", "atom": "N", "deprotonation_enthalpy_kj_per_mol": 1383.8}
{"ion_formed": "Cc1cccc(NC(=O)[CH-]C(=O)O)c1", "atom": "C", "deprotonation_enthalpy_kj_per_mol": 1399.9}

## NC(=O)NCc1ccccc1

{"ion_formed": "NC(=O)[N-]Cc1ccccc1", "atom": "N", "deprotonation_enthalpy_kj_per_mol": 1491.2}
{"ion_formed": "[NH-]C(=O)NCc1ccccc1", "atom": "N", "deprotonation_enthalpy_kj_per_mol": 1500.0}

## CSCC(=O)Cl

{"ion_formed": "CS[CH-]C(=O)Cl", "atom": "C", "deprotonation_enthalpy_kj_per_mol": 1423.0}

## O=C1C(CCl)CCC1c1ccco1

{"ion_formed": "O=C1[C-](c2ccco2)CCC1CCl", "atom": "C", "deprotonation_enthalpy_kj_per_mol": 1424.9}

## CN(C)c1ccc(NO)cc1CN

{"ion_formed": "CN(C)c1ccc([N-]O)cc1CN", "atom": "N", "deprotonation_enthalpy_kj_per_mol": 1482.3}
{"ion_formed": "CN(C)c1ccc(N[O-])cc1CN", "atom": "O", "deprotonation_enthalpy_kj_per_mol": 1498.8}
{"ion_formed": "CN(C)c1ccc(NO)cc1C[NH-]", "atom": "N", "deprotonation_enthalpy_kj_per_mol": 1635.3}

## C#CCOC(=O)C(O)C(N)=O

{"ion_formed": "C#CCOC(=O)[C-](O)C(N)=O", "atom": "C", "deprotonation_enthalpy_kj_per_mol": 1430.4}
{"ion_formed": "C#CCOC(=O)C(O)C([NH-])=O", "atom": "N", "deprotonation_enthalpy_kj_per_mol": 1452.3}
{"ion_formed": "C#CCOC(=O)C([O-])C(N)=O", "atom": "O", "deprotonation_enthalpy_kj_per_mol": 1472.9}
{"ion_formed": "[C-]#CCOC(=O)C(O)C(N)=O", "atom": "C", "deprotonation_enthalpy_kj_per_mol": 1503.9}

## COCNC(=O)OCS(C)(=O)=O

{"ion_formed": "COC[N-]C(=O)OCS(C)(=O)=O", "atom": "N", "deprotonation_enthalpy_kj_per_mol": 1427.4}
{"ion_formed": "[CH2-]S(=O)(=O)COC(=O)NCOC", "atom": "C", "deprotonation_enthalpy_kj_per_mol": 1505.8}
{"ion_formed": "COCNC(=O)O[CH-]S(C)(=O)=O", "atom": "C", "deprotonation_enthalpy_kj_per_mol": 1513.7}

## Cc1cccc(C(=O)NCCl)c1

{"ion_formed": "Cc1cccc(C(=O)[N-]CCl)c1", "atom": "N", "deprotonation_enthalpy_kj_per_mol": 1434.5}